Enthalpies of homolysis of COc1cc2cccc(-c3ccccc3)c2[nH]1, calculated (gas phase, 298.15 K, ±0.03 eV):

{"bond": "C-O", "radicals_formed": "[CH3] (methyl radical) + [O]c1cc2cccc(-c3ccccc3)c2[nH]1", "enthalpy_of_homolysis_ev": 2.105}
{"bond": "N-H", "radicals_formed": "COC1=Cc2cccc(-c3ccccc3)c2[N]1 + [H] (hydrogen atom)", "enthalpy_of_homolysis_ev": 3.663}
{"bond": "C-H", "radicals_formed": "[CH2]Oc1cc2cccc(-c3ccccc3)c2[nH]1 + [H] (hydrogen atom)", "enthalpy_of_homolysis_ev": 4.292}
{"bond": "C-O", "radicals_formed": "C[O] (methoxy radical) + [c]1cc2cccc(-c3ccccc3)c2[nH]1", "enthalpy_of_homolysis_ev": 4.723}
{"bond": "C-H", "radicals_formed": "COc1cc2cccc(-c3[c]cccc3)c2[nH]1 + [H] (hydrogen atom)", "enthalpy_of_homolysis_ev": 4.839}
{"bond": "C-H", "radicals_formed": "COc1cc2cccc(-c3c[c]ccc3)c2[nH]1 + [H] (hydrogen atom)", "enthalpy_of_homolysis_ev": 4.875}
{"bond": "C-H", "radicals_formed": "COc1cc2cccc(-c3cc[c]cc3)c2[nH]1 + [H] (hydrogen atom)", "enthalpy_of_homolysis_ev": 4.895}
{"bond": "C-H", "radicals_formed": "COc1cc2c[c]cc(-c3ccccc3)c2[nH]1 + [H] (hydrogen atom)", "enthalpy_of_homolysis_ev": 4.895}
{"bond": "C-H", "radicals_formed": "COc1cc2[c]ccc(-c3ccccc3)c2[nH]1 + [H] (hydrogen atom)", "enthalpy_of_homolysis_ev": 4.911}
{"bond": "C-H", "radicals_formed": "COc1cc2cc[c]c(-c3ccccc3)c2[nH]1 + [H] (hydrogen atom)", "enthalpy_of_homolysis_ev": 4.912}
{"bond": "C-C", "radicals_formed": "COc1cc2ccc[c]c2[nH]1 + [c]1ccccc1 (phenyl radical)", "enthalpy_of_homolysis_ev": 5.190}
{"bond": "C-H", "radicals_formed": "COc1[c]c2cccc(-c3ccccc3)c2[nH]1 + [H] (hydrogen atom)", "enthalpy_of_homolysis_ev": 5.225}